Geometry, computed (gas phase, Å, at the energy minimum):

CP(C)c1cc(C=O)no1, C6H8NO2P:

18
CP(C)c1cc(C=O)no1 C6H8NO2P
C 1.17 2.18 -0.83
P 1.60 0.40 -0.71
C 2.41 0.39 0.93
C -0.03 -0.25 -0.22
C -0.79 -1.25 -0.74
C -1.95 -1.26 0.09
C -3.13 -2.13 0.03
O -3.26 -3.00 -0.80
N -1.89 -0.34 1.02
O -0.69 0.31 0.84
H 0.65 2.53 0.06
H 2.09 2.74 -0.96
H 0.54 2.35 -1.70
H 1.80 0.89 1.69
H 3.36 0.91 0.85
H 2.60 -0.63 1.24
H -0.57 -1.89 -1.57
H -3.90 -1.93 0.79

Rotational constants (GHz): 3.038, 0.574, 0.552

CP(C)c1cc(Cc2ccccc2)no1, C12H14NOP:

29
CP(C)c1cc(Cc2ccccc2)no1 C12H14NOP
C 4.11 -0.37 2.29
P 3.14 0.89 1.38
C 2.39 1.78 2.80
C 1.72 -0.14 0.90
C 1.12 -0.32 -0.30
C 0.07 -1.25 -0.03
C -0.94 -1.81 -0.97
C -1.88 -0.75 -1.49
C -2.66 -0.01 -0.59
C -3.53 0.96 -1.05
C -3.63 1.23 -2.42
C -2.86 0.50 -3.31
C -1.99 -0.48 -2.85
N 0.06 -1.59 1.23
O 1.10 -0.89 1.83
H 4.94 0.12 2.79
H 4.51 -1.10 1.59
H 3.50 -0.89 3.04
H 3.18 2.31 3.33
H 1.89 1.09 3.48
H 1.67 2.51 2.43
H 1.37 0.14 -1.24
H -1.50 -2.59 -0.45
H -0.43 -2.29 -1.81
H -2.57 -0.21 0.47
H -4.13 1.52 -0.35
H -4.31 1.99 -2.77
H -2.93 0.70 -4.37
H -1.39 -1.04 -3.55

Rotational constants (GHz): 1.266, 0.239, 0.228